# Conformers, computed (isolated molecules, atoms numbered as in the SMILES, hydrogens last, ±0.4 kJ/mol)

## CC(C)[C@H]1CCC[C@H](/N=C\[C@@]2(NC(=O)c3nn[nH]n3)CCOC2)O1

conformer,shape,energy above the lowest (kJ/mol)
1,C1-C2-C4-C5 -63°; C7-C8-N9-C10 147°; N9-C10-C11-N12 46°; C10-C11-N12-C13 52°; C11-N12-C13-O14 6°; C2 on C4 equatorial; N9 on C8 axial,0.0
2,C1-C2-C4-C5 -59°; C7-C8-N9-C10 112°; N9-C10-C11-N12 -60°; C10-C11-N12-C13 -53°; C11-N12-C13-O14 1°; C2 on C4 equatorial; N9 on C8 axial,11.4
3,C1-C2-C4-C5 178°; C7-C8-N9-C10 150°; N9-C10-C11-N12 51°; C10-C11-N12-C13 175°; C11-N12-C13-O14 0°; hydrogen bond N12-H···O24 1.96 Å,18.9
4,C1-C2-C4-C5 -169°; C7-C8-N9-C10 102°; N9-C10-C11-N12 -53°; C10-C11-N12-C13 -58°; C11-N12-C13-O14 -2°,21.3
5,C1-C2-C4-C5 -178°; C7-C8-N9-C10 153°; N9-C10-C11-N12 51°; C10-C11-N12-C13 174°; C11-N12-C13-O14 1°; hydrogen bond N12-H···O24 1.88 Å,24.3

## C#CC/C(=N/C)OC(F)(F)F

conformer,shape,energy above the lowest (kJ/mol)
1,C2-C3-C4-N5 -109°; C3-C4-O7-C8 46°; C4-O7-C8-F9 -76°,0.0
2,C2-C3-C4-N5 123°; C3-C4-O7-C8 -78°; C4-O7-C8-F9 -170°,1.1
3,C2-C3-C4-N5 123°; C3-C4-O7-C8 -85°; C4-O7-C8-F9 65°,1.2
4,C2-C3-C4-N5 2°; C3-C4-O7-C8 39°; C4-O7-C8-F9 167°,4.2

17
C#CC/C(=N/C)OC(F)(F)F conformer 1, 0.0 kJ/mol
C -1.70 -0.26 -2.77
C -0.70 -0.42 -2.12
C 0.51 -0.59 -1.32
C 0.47 0.24 -0.06
N 1.19 1.24 0.10
C 1.08 2.03 1.32
O -0.51 -0.09 0.90
C -0.69 -1.38 1.25
F -1.36 -2.08 0.33
F -1.39 -1.41 2.37
F 0.47 -2.01 1.45
H -2.58 -0.12 -3.35
H 1.38 -0.24 -1.87
H 0.65 -1.64 -1.09
H 2.02 2.55 1.47
H 0.30 2.77 1.20
H 0.85 1.42 2.19

17
C#CC/C(=N/C)OC(F)(F)F conformer 2, 1.1 kJ/mol
C 2.73 -0.78 -1.88
C 1.54 -0.62 -1.74
C 0.10 -0.43 -1.57
C -0.22 0.32 -0.30
N -0.87 1.39 -0.30
C -1.17 2.08 0.94
O 0.34 -0.24 0.87
C -0.27 -1.31 1.40
F 0.26 -1.54 2.59
F -0.12 -2.41 0.66
F -1.58 -1.12 1.55
H 3.77 -0.91 -2.01
H -0.39 -1.40 -1.55
H -0.31 0.15 -2.39
H -0.87 3.12 0.83
H -2.25 2.06 1.08
H -0.69 1.65 1.82

17
C#CC/C(=N/C)OC(F)(F)F conformer 3, 1.2 kJ/mol
C -1.69 2.96 0.38
C -1.41 1.84 0.74
C -1.05 0.49 1.17
C 0.16 -0.04 0.46
N 1.18 -0.43 1.06
C 2.33 -0.94 0.34
O 0.08 0.04 -0.95
C -0.55 -0.97 -1.59
F -1.85 -1.03 -1.29
F -0.02 -2.16 -1.29
F -0.43 -0.77 -2.89
H -1.95 3.94 0.07
H -0.83 0.48 2.23
H -1.90 -0.17 0.99
H 3.22 -0.47 0.77
H 2.30 -0.76 -0.73
H 2.40 -2.01 0.53

17
C#CC/C(=N/C)OC(F)(F)F conformer 4, 4.2 kJ/mol
C 2.87 -1.59 -1.28
C 1.75 -1.42 -0.89
C 0.38 -1.29 -0.42
C -0.02 0.14 -0.15
N 0.72 1.13 -0.35
C 0.20 2.46 -0.09
O -1.36 0.34 0.25
C -1.97 -0.51 1.10
F -3.08 0.07 1.51
F -1.21 -0.79 2.16
F -2.29 -1.67 0.52
H 3.87 -1.71 -1.63
H -0.31 -1.70 -1.15
H 0.25 -1.88 0.49
H 0.98 3.18 -0.30
H -0.11 2.56 0.95
H -0.66 2.67 -0.72

## C#Cc1scnc1[C@H](CO)[C@H](N)[Si](C)(C)C

conformer,shape,energy above the lowest (kJ/mol)
1,N6-C7-C8-C9 84°; C7-C8-C9-O10 -59°; C8-C9-O10-H22 -49°; C7-C8-C11-N12 71°; C8-C11-N12-H24 172°; hydrogen bond O10-H···N12 1.97 Å; hydrogen bond N12-H···N6 2.25 Å,0.0
2,N6-C7-C8-C9 52°; C7-C8-C9-O10 -72°; C8-C9-O10-H22 51°; C7-C8-C11-N12 -62°; C8-C11-N12-H24 175°; hydrogen bond O10-H···N6 2.07 Å,5.2
3,N6-C7-C8-C9 68°; C7-C8-C9-O10 64°; C8-C9-O10-H22 -64°; C7-C8-C11-N12 69°; C8-C11-N12-H24 -49°; hydrogen bond N12-H···N6 2.29 Å,6.6
4,N6-C7-C8-C9 -162°; C7-C8-C9-O10 166°; C8-C9-O10-H22 46°; C7-C8-C11-N12 -168°; C8-C11-N12-H24 -178°; hydrogen bond O10-H···N12 1.94 Å,14.3
5,N6-C7-C8-C9 -131°; C7-C8-C9-O10 174°; C8-C9-O10-H22 -178°; C7-C8-C11-N12 68°; C8-C11-N12-H24 -60°,15.3

## C#Cc1scnc1[C@H](CO)[C@@H](N)[Si](C)(C)C

conformer,shape,energy above the lowest (kJ/mol)
1,N6-C7-C8-C9 -117°; C7-C8-C9-O10 165°; C8-C9-O10-H22 50°; C7-C8-C11-N12 -179°; C8-C11-N12-H24 -168°; hydrogen bond O10-H···N12 1.93 Å,0.0
2,N6-C7-C8-C9 26°; C7-C8-C9-O10 -70°; C8-C9-O10-H22 62°; C7-C8-C11-N12 50°; C8-C11-N12-H24 72°; hydrogen bond O10-H···N6 2.07 Å,1.4
3,N6-C7-C8-C9 31°; C7-C8-C9-O10 54°; C8-C9-O10-H22 -75°; C7-C8-C11-N12 -76°; C8-C11-N12-H24 62°,3.3
4,N6-C7-C8-C9 65°; C7-C8-C9-O10 63°; C8-C9-O10-H22 -65°; C7-C8-C11-N12 -180°; C8-C11-N12-H24 -168°,6.0
5,N6-C7-C8-C9 44°; C7-C8-C9-O10 68°; C8-C9-O10-H22 -165°; C7-C8-C11-N12 -68°; C8-C11-N12-H24 63°,9.3